**Tautomers (calculated, gas phase, 298.15 K, ±1.4 kJ/mol)**

tautomer A,tautomer B,ΔH (A to B) (kJ/mol),ΔG (A to B) (kJ/mol),B at equilibrium (%)
OC=C1CNCN1,O=CC1CNCN1,-29,-28,>99
OC=C1CNCO1,O=CC1CNCO1,-20,-21,>99
OC=C1COCC1OC(F)(F)F,O=CC1COCC1OC(F)(F)F,-33,-35,>99